Calculated positions (Å) and forces (eV/Å, ±0.009), a distorted molecule. Atoms in the order of the SMILES, hydrogens last

**C=C/C=C(\C)C(N)=O**

Energy above the relaxed shape: 0.31 eV

C1: at (-0.25, -3.19, -0.65); force (-0.33, -0.29, 0.21)
C2: at (0.03, -1.90, -0.81); force (0.56, 1.21, 0.38)
C3: at (-0.27, -0.88, 0.22); force (-0.63, -3.01, -0.41)
C4: at (-0.04, 0.40, 0.11); force (-0.27, 2.72, 2.14)
C5: at (0.65, 1.12, -0.96); force (-1.03, 0.51, -1.77)
C6: at (-0.49, 1.25, 1.34); force (-0.13, -3.00, -0.12)
N7: at (-0.20, 2.53, 1.31); force (1.15, 3.36, -0.24)
O8: at (-1.06, 0.72, 2.30); force (0.13, 0.45, -0.51)
H9: at (-0.75, -3.57, 0.22); force (-0.10, 0.08, 0.25)
H10: at (-0.02, -3.91, -1.40); force (0.21, -0.33, -0.47)
H11: at (0.57, -1.56, -1.68); force (-0.15, -0.20, -0.13)
H12: at (-0.76, -1.28, 1.11); force (0.08, 0.43, -0.10)
H13: at (0.03, 1.97, -1.36); force (0.52, -0.95, 0.27)
H14: at (0.87, 0.43, -1.77); force (0.03, 0.32, -0.15)
H15: at (1.58, 1.55, -0.66); force (0.84, 0.25, 0.46)
H16: at (-0.38, 3.12, 2.12); force (-0.16, -0.62, -0.17)
H17: at (0.45, 2.98, 0.65); force (-0.74, -0.92, 0.36)